# Bond lengths and angles (computed, isolated molecules, atoms numbered as in the SMILES, hydrogens last)

## O=S(=O)(Nc1cnc2nncnc2n1)[C@@H]1CS[C@@H]2CCC[C@H]2C1

bond	length (Å)
O1=S2	1.424
S2=O3	1.424
S2-N4	1.662
N4-C5	1.388
C5:C6	1.445
C6:N7	1.300
N7:C8	1.365
C8:N9	1.351
N9:N10	1.303
N10:C11	1.360
C11:N12	1.314
N12:C13	1.343
C13:N14	1.358
S2-C15	1.784
C15-C16	1.525
C16-S17	1.818
S17-C18	1.814
C18-C19	1.525
C19-C20	1.543
C20-C21	1.549
C21-C22	1.533
C22-C23	1.526
N14:C5	1.306
C23-C15	1.536
C13:C8	1.406
C22-C18	1.523
N4-H24	1.012
C6-H25	1.081
C11-H26	1.081
C15-H27	1.094
C16-H28	1.089
C16-H29	1.088
C18-H30	1.095
C19-H31	1.091
C19-H32	1.088
C20-H33	1.088
C20-H34	1.088
C21-H35	1.091
C21-H36	1.089
C22-H37	1.094
C23-H38	1.092
C23-H39	1.093

angle	value (degrees)
O1-S2-O3	121.7
O1-S2-N4	104.1
O1-S2-C15	109.8
O3-S2-N4	108.0
O3-S2-C15	108.0
N4-S2-C15	103.7
S2-N4-C5	126.4
N4-C5-C6	121.4
N4-C5-N14	115.5
C6-C5-N14	123.0
C5-C6-N7	121.6
C6-N7-C8	116.2
N7-C8-N9	116.5
N7-C8-C13	121.9

## O=S(=O)(Nc1cnc2nncnc2n1)[C@@H]1CS[C@H]2CCC[C@H]2C1

bond	length (Å)
O1=S2	1.424
S2=O3	1.425
S2-N4	1.665
N4-C5	1.389
C5:C6	1.444
C6:N7	1.300
N7:C8	1.365
C8:N9	1.351
N9:N10	1.304
N10:C11	1.359
C11:N12	1.315
N12:C13	1.343
C13:N14	1.359
S2-C15	1.786
C15-C16	1.525
C16-S17	1.803
S17-C18	1.814
C18-C19	1.527
C19-C20	1.542
C20-C21	1.545
C21-C22	1.536
C22-C23	1.527
N14:C5	1.306
C23-C15	1.525
C13:C8	1.406
C22-C18	1.531
N4-H24	1.012
C6-H25	1.081
C11-H26	1.081
C15-H27	1.093
C16-H28	1.088
C16-H29	1.091
C18-H30	1.091
C19-H31	1.089
C19-H32	1.091
C20-H33	1.088
C20-H34	1.088
C21-H35	1.089
C21-H36	1.090
C22-H37	1.095
C23-H38	1.092
C23-H39	1.093

angle	value (degrees)
O1-S2-O3	121.7
O1-S2-N4	104.2
O1-S2-C15	110.0
O3-S2-N4	107.8
O3-S2-C15	107.7
N4-S2-C15	104.2
S2-N4-C5	125.3
N4-C5-C6	121.1
N4-C5-N14	115.8
C6-C5-N14	123.1
C5-C6-N7	121.7
C6-N7-C8	116.1
N7-C8-N9	116.5
N7-C8-C13	121.9

## CP(C)[C@@H]1CC[C@@H]2[C@@H](N)CS[C@H]3CCCC[C@@]321

bond	length (Å)
C1-P2	1.841
P2-C3	1.843
P2-C4	1.863
C4-C5	1.574
C5-C6	1.546
C6-C7	1.512
C7-C8	1.521
C8-N9	1.462
C8-C10	1.548
C10-S11	1.831
S11-C12	1.810
C12-C13	1.514
C13-C14	1.530
C14-C15	1.529
C15-C16	1.536
C16-C17	1.540
C17-C4	1.561
C17-C7	1.550
C17-C12	1.542
C1-H18	1.088
C1-H19	1.091
C1-H20	1.092
C3-H21	1.088
C3-H22	1.093
C3-H23	1.090
C4-H24	1.096
C5-H25	1.092
C5-H26	1.088
C6-H27	1.089
C6-H28	1.091
C7-H29	1.098
C8-H30	1.092
N9-H31	1.012
N9-H32	1.014
C10-H33	1.091
C10-H34	1.088
C12-H35	1.096
C13-H36	1.091
C13-H37	1.087
C14-H38	1.094
C14-H39	1.091
C15-H40	1.092
C15-H41	1.091
C16-H42	1.092
C16-H43	1.095

angle	value (degrees)
C1-P2-C3	96.3
C1-P2-C4	105.5
C3-P2-C4	96.7
P2-C4-C5	104.5
P2-C4-C17	125.7
C5-C4-C17	101.9
C4-C5-C6	107.7
C5-C6-C7	100.1
C6-C7-C8	123.9
C6-C7-C17	103.4
C8-C7-C17	114.8
C7-C8-N9	116.1
C7-C8-C10	108.0
N9-C8-C10	107.0

## C[C@@H]1CCC[C@@H](NC(=O)NC2CCCCC2)C1

bond	length (Å)
C1-C2	1.521
C2-C3	1.527
C3-C4	1.525
C4-C5	1.526
C5-C6	1.525
C6-N7	1.459
N7-C8	1.377
C8=O9	1.219
C8-N10	1.379
N10-C11	1.455
C11-C12	1.522
C12-C13	1.526
C13-C14	1.525
C14-C15	1.525
C15-C16	1.525
C6-C17	1.530
C17-C2	1.527
C16-C11	1.526
C1-H18	1.090
C1-H19	1.090
C1-H20	1.092
C2-H21	1.097
C3-H22	1.096
C3-H23	1.092
C4-H24	1.091
C4-H25	1.095
C5-H26	1.093
C5-H27	1.090
C6-H28	1.088
N7-H29	1.006
N10-H30	1.008
C11-H31	1.091
C12-H32	1.096
C12-H33	1.091
C13-H34	1.094
C13-H35	1.091
C14-H36	1.091
C14-H37	1.094
C15-H38	1.091
C15-H39	1.094
C16-H40	1.096
C16-H41	1.090
C17-H42	1.091
C17-H43	1.095

angle	value (degrees)
C1-C2-C3	111.4
C1-C2-C17	111.0
C3-C2-C17	110.1
C2-C3-C4	111.8
C3-C4-C5	111.0
C4-C5-C6	112.2
C5-C6-N7	109.5
C5-C6-C17	110.7
N7-C6-C17	112.4
C6-N7-C8	118.9
N7-C8-O9	123.0
N7-C8-N10	114.1
O9-C8-N10	122.9
C8-N10-C11	119.0

## CC(=O)[C@@H]1CCC[C@H](CCOCCO)CC1

bond	length (Å)
C1-C2	1.511
C2=O3	1.212
C2-C4	1.522
C4-C5	1.527
C5-C6	1.530
C6-C7	1.529
C7-C8	1.531
C8-C9	1.533
C9-C10	1.512
C10-O11	1.414
O11-C12	1.413
C12-C13	1.507
C13-O14	1.414
C8-C15	1.534
C15-C16	1.531
C16-C4	1.543
C1-H17	1.089
C1-H18	1.090
C1-H19	1.086
C4-H20	1.096
C5-H21	1.089
C5-H22	1.092
C6-H23	1.091
C6-H24	1.092
C7-H25	1.093
C7-H26	1.094
C8-H27	1.093
C9-H28	1.092
C9-H29	1.093
C10-H30	1.096
C10-H31	1.097
C12-H32	1.096
C12-H33	1.096
C13-H34	1.088
C13-H35	1.094
O14-H36	0.961
C15-H37	1.092
C15-H38	1.093
C16-H39	1.091
C16-H40	1.093

angle	value (degrees)
C1-C2-O3	120.9
C1-C2-C4	116.9
O3-C2-C4	122.2
C2-C4-C5	111.5
C2-C4-C16	108.2
C5-C4-C16	115.2
C4-C5-C6	115.7
C5-C6-C7	113.0
C6-C7-C8	116.4
C7-C8-C9	110.2
C7-C8-C15	113.8
C9-C8-C15	113.2
C8-C9-C10	114.6
C9-C10-O11	108.9

## c1cc2c(cn1)C[C@@H]1CCCCC[C@@H]1CC2

bond	length (Å)
C1:C2	1.390
C2:C3	1.390
C3:C4	1.398
C4:C5	1.393
C5:N6	1.335
C4-C7	1.500
C7-C8	1.538
C8-C9	1.540
C9-C10	1.530
C10-C11	1.530
C11-C12	1.526
C12-C13	1.528
C13-C14	1.539
C14-C15	1.532
C15-C16	1.533
N6:C1	1.333
C14-C8	1.536
C16-C3	1.500
C1-H17	1.083
C2-H18	1.082
C5-H19	1.085
C7-H20	1.092
C7-H21	1.095
C8-H22	1.095
C9-H23	1.092
C9-H24	1.095
C10-H25	1.091
C10-H26	1.093
C11-H27	1.094
C11-H28	1.092
C12-H29	1.094
C12-H30	1.092
C13-H31	1.093
C13-H32	1.094
C14-H33	1.094
C15-H34	1.093
C15-H35	1.093
C16-H36	1.090
C16-H37	1.094

angle	value (degrees)
C2-C1-N6	123.4
C1-C2-C3	119.7
C2-C3-C4	117.7
C2-C3-C16	121.5
C4-C3-C16	120.7
C3-C4-C5	117.7
C3-C4-C7	121.9
C5-C4-C7	120.4
C4-C5-N6	125.0
C5-N6-C1	116.5
C4-C7-C8	116.2
C7-C8-C9	107.0
C7-C8-C14	114.8
C9-C8-C14	112.4